Bonds broken and formed (computed, isolated molecules, 298.15 K, bond dissociation enthalpies in kcal/mol, ±0.5 kcal/mol)

C#CCCC(O)C#N + chloromethane, CCl -> CC(O)C#N + C#CCCCl; broken C-C in C#CCCC(O)C#N 79.9, C-Cl in chloromethane, CCl 83.6; formed C-C in CC(O)C#N 79.0, C-Cl in C#CCCCl 85.2; ΔH 163.5 - 164.2 = -0.7 kcal/mol

O=[N+]([O-])COCO + hydrogen bromide, Br -> O=[N+]([O-])CBr + OCO; broken C-O in O=[N+]([O-])COCO 85.9, Br-H in hydrogen bromide, Br 87.2; formed C-Br in O=[N+]([O-])CBr 63.4, O-H in OCO 105.0; ΔH 173.1 - 168.4 = 4.7 kcal/mol